## Heats of reaction (calculated, gas phase, 298.15 K, ±0.9 kcal/mol)

reaction: type | heat of reaction (kcal/mol) | Gibbs energy of reaction (kcal/mol)
- CC(=O)C1CC=C([N+](=O)[O-])CC1 + hydrogen chloride, Cl → CC(=O)C1CCC([N+](=O)[O-])C(Cl)C1: reverse of the loss of hydrogen chloride | -13.5 | -2.5
- CN=C(C)C1CCC([N+](=O)[O-])C(Cl)C1 + water, O → CC(=O)C1CCC([N+](=O)[O-])C(Cl)C1 + methylamine, CN: reverse of the imine formation with methylamine | 1.2 | -0.4
- CC(=NO)C1CCC([N+](=O)[O-])C(Cl)C1 + water, O → CC(=O)C1CCC([N+](=O)[O-])C(Cl)C1 + hydroxylamine, NO: reverse of the oxime formation | 10.6 | 8.4
- CC(=O)C1CCC([N+](=O)[O-])C(Cl)(Cl)C1 + hydrogen chloride, Cl → CC(=O)C1CCC([N+](=O)[O-])C(Cl)C1 + chlorine, ClCl: reverse of the chlorination of a saturated carbon | 24.6 | 23.1
- CC(=O)NC1CC(C(N)=O)CCC1C + propane, CCC → CC(=O)NC1CC(C(N)=O)CCC1C(C)C + methane, C: reverse of the exchange of groups with methane | -0.9 | -0.2
- CC(=O)NC1CC(C(N)=O)CCC1C(C)(C)Cl + hydrogen chloride, Cl → CC(=O)NC1CC(C(N)=O)CCC1C(C)C + chlorine, ClCl: reverse of the chlorination of a saturated carbon | 32.5 | 30.6
- CC(=O)NC1CC(C(=O)O)CCC1C(C)C + ammonia, N → CC(=O)NC1CC(C(N)=O)CCC1C(C)C + water, O: reverse of the hydrolysis of the C(=O)-N bond | -0.9 | -1.8
- acetic acid, CC(=O)O + CC(C)C1CCC(C(N)=O)CC1N → CC(=O)NC1CC(C(N)=O)CCC1C(C)C + water, O: reverse of the hydrolysis of the C(=O)-N bond | -6.9 | -5.1
- CC(=O)NC1CC(CN)C(Cl)CC1OC(C)=O + hydrogen chloride, Cl → CC(=O)NC1CC(CN)CCC1OC(C)=O + chlorine, ClCl: reverse of the chlorination of a saturated carbon | 31.7 | 30.8
- ethane, CC + CC(=O)OC1CCC(CN)CC1NC=O → CC(=O)NC1CC(CN)CCC1OC(C)=O + methane, C: reverse of the exchange of groups with methane | -9.5 | -9.2
- acetic acid, CC(=O)O + CC(=O)OC1CCC(CN)CC1N → CC(=O)NC1CC(CN)CCC1OC(C)=O + water, O: reverse of the hydrolysis of the C(=O)-N bond | -7.1 | -5.4
- ethane, CC + CC(=O)NC1CC(CN)CCC1OC=O → CC(=O)NC1CC(CN)CCC1OC(C)=O + methane, C: reverse of the exchange of groups with methane | -11.1 | -10.9
- CC(=O)NC1CC(C)CCC1CN + methanol, CO → CC(=O)NC1CC(CO)CCC1CN + methane, C: reverse of the exchange of groups with methane | -4.5 | -1.4
- acetic acid, CC(=O)O + NCC1CCC(CO)CC1N → CC(=O)NC1CC(CO)CCC1CN + water, O: reverse of the hydrolysis of the C(=O)-N bond | -7.3 | -4.4
- CC(=O)NC1CC(CO)CCC1C + methylamine, CN → CC(=O)NC1CC(CO)CCC1CN + methane, C: reverse of the exchange of groups with methane | -5.5 | -1.4
- C=C1CCC(CN)C(NC(C)=O)C1 + water, O → CC(=O)NC1CC(CO)CCC1CN: reverse of the loss of water | -6.2 | 6.2
- acetic acid, CC(=O)O + CS(=O)(=O)C1CCC(C=O)C(N)C1 → CC(=O)NC1CC(S(C)(=O)=O)CCC1C=O + water, O: reverse of the hydrolysis of the C(=O)-N bond | -5.6 | -4.1
- ethane, CC + CS(=O)(=O)C1CCC(C=O)C(NC=O)C1 → CC(=O)NC1CC(S(C)(=O)=O)CCC1C=O + methane, C: reverse of the exchange of groups with methane | -11.0 | -10.5
- CC(=O)NC1CC(S(C)(=O)=O)CCC1C(=O)O + water, O → CC(=O)NC1CC(S(C)(=O)=O)CCC1C=O + hydrogen peroxide, OO: reverse of the oxidation of the C(=O)-H group with hydrogen peroxide | 87.7 | 85.4
- CC(=O)NC1CC(S(C)(=O)=O)CCC1CO → CC(=O)NC1CC(S(C)(=O)=O)CCC1C=O + hydrogen, [H][H]: reverse of the hydrogenation of the C=O bond | 21.2 | 11.6
- CNC(=O)C1CCC(NC(C)=O)CC1S(C)(=O)=O + water, O → CC(=O)NC1CCC(C(=O)O)C(S(C)(=O)=O)C1 + methylamine, CN: reverse of the condensation of the acid with methylamine | 9.0 | 8.3
- CC(=O)NC1(Cl)CCC(C(=O)O)C(S(C)(=O)=O)C1 + hydrogen chloride, Cl → CC(=O)NC1CCC(C(=O)O)C(S(C)(=O)=O)C1 + chlorine, ClCl: reverse of the chlorination of a saturated carbon | 27.9 | 25.7
- acetic acid, CC(=O)O + CS(=O)(=O)C1CC(N)CCC1C(=O)O → CC(=O)NC1CCC(C(=O)O)C(S(C)(=O)=O)C1 + water, O: reverse of the hydrolysis of the C(=O)-N bond | -5.2 | -4.1
- CC(=O)NC1CCCC(S(C)(=O)=O)C1 + carbon dioxide, O=C=O → CC(=O)NC1CCC(C(=O)O)C(S(C)(=O)=O)C1: reverse of the loss of carbon dioxide | 7.1 | 18.3